Vibrations (computed, isolated molecules, harmonic)

O=C(COC(F)(F)F)[C@H]1CCCN1, C7H10F3NO2

Frequencies (harmonic, cm-1): 9, 37, 52, 82, 100, 125, 183, 222, 276, 312, 379, 438, 470, 553, 576, 587, 627, 643, 695, 724, 764, 828, 898, 907, 918, 934, 950, 992, 1007, 1049, 1104, 1111, 1144, 1190, 1199, 1210, 1222, 1271, 1278, 1282, 1288, 1316, 1320, 1350, 1368, 1379, 1405, 1490, 1492, 1501, 1504, 1520, 1775, 3035, 3052, 3064, 3067, 3072, 3107, 3115, 3122, 3126, 3500
Zero-point energy: 468 kJ/mol
Entropy at 298.15 K (vibrations below 60 cm^-1 counted as 60): 467.3 J/(mol K)
Rotational constants (GHz): 1.640, 0.398, 0.362

O=C(COC(F)(F)F)CC(=O)Nc1cscn1, C8H7F3N2O3S

Frequencies (harmonic, cm-1): 11, 24, 31, 58, 70, 84, 112, 116, 165, 210, 234, 264, 298, 363, 389, 439, 442, 493, 505, 507, 532, 589, 625, 630, 643, 689, 693, 713, 748, 765, 827, 836, 884, 893, 897, 947, 982, 988, 1026, 1104, 1155, 1169, 1205, 1222, 1251, 1256, 1264, 1293, 1315, 1335, 1382, 1403, 1446, 1452, 1486, 1571, 1588, 1743, 1796, 3062, 3076, 3126, 3145, 3239, 3298, 3637
Zero-point energy: 417 kJ/mol
Entropy at 298.15 K (vibrations below 60 cm^-1 counted as 60): 539.6 J/(mol K)
Rotational constants (GHz): 0.633, 0.249, 0.203

O=C(COC(F)(F)F)N[C@H]1CCCc2[nH]nnc2C1, C10H13F3N4O2

Frequencies (harmonic, cm-1): 10, 22, 40, 53, 76, 93, 97, 137, 174, 185, 225, 254, 281, 324, 335, 364, 382, 433, 438, 457, 472, 480, 519, 581, 617, 634, 639, 647, 661, 708, 722, 731, 788, 832, 848, 902, 911, 944, 977, 999, 1016, 1036, 1083, 1093, 1099, 1106, 1120, 1140, 1162, 1205, 1209, 1226, 1248, 1260, 1272, 1273, 1278, 1294, 1310, 1316, 1345, 1362, 1370, 1390, 1399, 1407, 1410, 1423, 1481, 1488, 1492, 1498, 1500, 1530, 1573, 1644, 1747, 3008, 3016, 3027, 3039, 3061, 3076, 3083, 3088, 3094, 3096, 3144, 3631, 3659
Zero-point energy: 651 kJ/mol
Entropy at 298.15 K (vibrations below 60 cm^-1 counted as 60): 558.4 J/(mol K)
Rotational constants (GHz): 0.846, 0.140, 0.129

O=C(COC(F)(F)F)Nc1cnccc1[N+](=O)[O-], C8H6F3N3O4

Frequencies (harmonic, cm-1): 2, 8, 32, 56, 73, 76, 129, 147, 169, 192, 268, 274, 334, 379, 398, 436, 438, 469, 521, 540, 573, 598, 629, 644, 673, 685, 710, 739, 773, 783, 861, 863, 875, 916, 960, 985, 996, 1035, 1085, 1112, 1117, 1207, 1217, 1246, 1253, 1255, 1275, 1292, 1316, 1347, 1379, 1410, 1453, 1487, 1500, 1546, 1598, 1628, 1653, 1770, 3079, 3139, 3199, 3244, 3253, 3530
Zero-point energy: 412 kJ/mol
Entropy at 298.15 K (vibrations below 60 cm^-1 counted as 60): 533.3 J/(mol K)
Rotational constants (GHz): 0.757, 0.228, 0.181

O=C(COC(F)(F)F)Nc1ncc([N+](=O)[O-])s1, C6H4F3N3O4S

Frequencies (harmonic, cm-1): 12, 28, 58, 61, 79, 105, 118, 131, 158, 186, 203, 322, 333, 382, 391, 437, 474, 495, 507, 573, 580, 625, 645, 646, 652, 676, 699, 743, 752, 807, 829, 915, 916, 997, 1037, 1114, 1149, 1191, 1214, 1240, 1272, 1278, 1313, 1318, 1344, 1392, 1411, 1467, 1500, 1543, 1579, 1591, 1762, 3079, 3138, 3255, 3604
Zero-point energy: 325 kJ/mol
Entropy at 298.15 K (vibrations below 60 cm^-1 counted as 60): 530.7 J/(mol K)
Rotational constants (GHz): 1.481, 0.147, 0.137

O=C(COC(F)(F)F)Nc1ncn(CF)n1, C6H6F4N4O2

Frequencies (harmonic, cm-1): 19, 28, 44, 53, 60, 89, 119, 123, 177, 261, 298, 331, 358, 425, 438, 453, 516, 536, 566, 622, 628, 645, 660, 682, 759, 762, 859, 876, 878, 970, 1013, 1031, 1052, 1074, 1078, 1098, 1206, 1230, 1235, 1248, 1266, 1313, 1326, 1355, 1379, 1392, 1435, 1460, 1490, 1495, 1512, 1600, 1610, 1790, 3099, 3102, 3163, 3177, 3266, 3628
Zero-point energy: 385 kJ/mol
Entropy at 298.15 K (vibrations below 60 cm^-1 counted as 60): 515.9 J/(mol K)
Rotational constants (GHz): 1.451, 0.208, 0.192